# Computed deprotonation enthalpies (gas phase, 298.15 K, ±0.5 kcal/mol)

## CC(=S)OCCC(=O)O

| ion formed | atom | deprotonation enthalpy (kcal/mol) |
| --- | --- | --- |
| CC(=S)OCCC(=O)[O-] | O | 338.4 |

## CC(=S)OCCCO

| ion formed | atom | deprotonation enthalpy (kcal/mol) |
| --- | --- | --- |
| CC(=S)OCCC[O-] | O | 370.4 |